Computed conformers of CON[C@@H]1CN[C@@H]2CCC[C@@H](NCC3CCCC3)CC[C@@H]2C1 (isolated molecules, atoms numbered as in the SMILES, hydrogens last, ±0.4 kJ/mol)

| conformer | shape | relative energy (kJ/mol) |
| --- | --- | --- |
| 1 | C1-O2-N3-C4 126°; O2-N3-C4-C5 56°; C10-C11-N12-C13 -154°; C11-N12-C13-C14 -166°; N12-C13-C14-C15 -58°; N3 on C4 equatorial; C8 on C7 axial; C20 on C21 equatorial | 0.00 |
| 2 | C1-O2-N3-C4 -115°; O2-N3-C4-C5 -64°; C10-C11-N12-C13 76°; C11-N12-C13-C14 179°; N12-C13-C14-C15 -175°; N3 on C4 axial; C8 on C7 equatorial; C20 on C21 axial | 0.45 |
| 3 | C1-O2-N3-C4 -121°; O2-N3-C4-C5 -58°; C10-C11-N12-C13 -156°; C11-N12-C13-C14 -176°; N12-C13-C14-C15 -175°; N3 on C4 equatorial; C8 on C7 axial; C20 on C21 equatorial | 1.44 |
| 4 | C1-O2-N3-C4 128°; O2-N3-C4-C5 -74°; C10-C11-N12-C13 -69°; C11-N12-C13-C14 -178°; N12-C13-C14-C15 62°; N3 on C4 equatorial; C8 on C7 axial; C20 on C21 equatorial | 2.52 |
| 5 | C1-O2-N3-C4 116°; O2-N3-C4-C5 -179°; C10-C11-N12-C13 -169°; C11-N12-C13-C14 -109°; N12-C13-C14-C15 180°; N3 on C4 equatorial; C8 on C7 axial; C20 on C21 equatorial | 4.39 |